## Bond dissociation enthalpy by substituent, computed (isolated molecules, 298.15 K, ±2 kJ/mol)

substituent	molecule	product	bond dissociation enthalpy (kJ/mol)
formyl	C[Si](C)(C)CC(C=O)C(=O)O	C[Si](C)(C)[CH]C(C=O)C(=O)O + [H]	405.9
H	C[Si](C)(C)CCC(=O)O	C[Si](C)(C)[CH]CC(=O)O + [H]	410.0
cyclobutyl	C[Si](C)(C)CC(C(=O)O)C1CCC1	C[Si](C)(C)[CH]C(C(=O)O)C1CCC1 + [H]	410.1
carboxy	C[Si](C)(C)CC(C(=O)O)C(=O)O	C[Si](C)(C)[CH]C(C(=O)O)C(=O)O + [H]	410.4
difluoromethyl	C[Si](C)(C)CC(C(=O)O)C(F)F	C[Si](C)(C)[CH]C(C(=O)O)C(F)F + [H]	411.4

substituent	molecule	product	bond dissociation enthalpy (kJ/mol)
2-furyl	NCCCC(Cl)c1ccco1	NCCC[CH]c1ccco1 + [Cl]	290.7
propynyl	CC#CC(Cl)CCCN	CC#C[CH]CCCN + [Cl]	301.4
phenyl	NCCCC(Cl)c1ccccc1	NCCC[CH]c1ccccc1 + [Cl]	306.0
acetyl	CC(=O)C(Cl)CCCN	CC(=O)[CH]CCCN + [Cl]	317.3
methyl	CC(Cl)CCCN	C[CH]CCCN + [Cl]	361.0

substituent	molecule	product	bond dissociation enthalpy (kJ/mol)
dimethylamino	CCc1ccc2cc(N(C)C)oc2c1	CCc1[c]cc2cc(N(C)C)oc2c1 + [H]	472.1
amino	CCc1ccc2cc(N)oc2c1	CCc1[c]cc2cc(N)oc2c1 + [H]	472.2
tert-butyl	CCc1ccc2cc(C(C)(C)C)oc2c1	CCc1[c]cc2cc(C(C)(C)C)oc2c1 + [H]	472.7
methylthio	CCc1ccc2cc(SC)oc2c1	CCc1[c]cc2cc(SC)oc2c1 + [H]	473.0
trifluoromethyl	CCc1ccc2cc(C(F)(F)F)oc2c1	CCc1[c]cc2cc(C(F)(F)F)oc2c1 + [H]	473.8